**Binding of pairs of molecules (computed, gas phase, best geometry found, against the relaxed molecules far apart, machine-learned potential, ±0.004 eV)**

pair	energy gained on contact (eV)
N[C@@H]1CC[C@@H]1S with N-methylacetamide (CNC(C)=O)	0.119